Isomers, calculated (isolated molecules, 298.15 K, machine-learned potential, ±0.2 kcal/mol)

C8H9NO4

| isomer | ΔH relative to the lowest isomer listed (kcal/mol) |
| --- | --- |
| O=C(O)C/C=C/C=C/C=C/[N+](=O)[O-] | 0.0 |
| O=C(O)C/C=C/C=C\C=C\[N+](=O)[O-] | 1.4 |
| O=C(O)C/C=C/C=C/C=C\[N+](=O)[O-] | 1.9 |
| O=C(O)C/C=C/C=C\C=C/[N+](=O)[O-] | 4.3 |

C14H20OSi

| isomer | ΔH relative to the lowest isomer listed (kcal/mol) |
| --- | --- |
| C[Si](C)(C)/C(=C\Oc1ccccc1)C1CC1 | 0.0 |
| C[Si](C)(C)/C(=C/Oc1ccccc1)C1CC1 | 0.5 |

C14H20NP

| isomer | ΔH relative to the lowest isomer listed (kcal/mol) |
| --- | --- |
| C=C[C@H](Cc1ccccc1)N/C=C\P(C)C | 0.0 |
| C=C[C@H](Cc1ccccc1)N/C=C/P(C)C | 0.0 |

C8H7NS

| isomer | ΔH relative to the lowest isomer listed (kcal/mol) |
| --- | --- |
| N#C[C@H]1C[C@@H]1c1cccs1 | 0.0 |
| N#C[C@H]1C[C@H]1c1cccs1 | 0.8 |